**Effects of one substituent, computed (isolated molecules, 298.15 K, ±0.02 eV)**

**Bond dissociation enthalpy**

substituent	molecule	product	bond dissociation enthalpy (eV)
4-methoxyphenyl	COc1ccc(CSCCN)cc1	[CH2]c1ccc(OC)cc1 + NCC[S]	2.703
amino	NCCSCN	NCC[S] + [CH2]N	2.910
carboxy	NCCSCC(=O)O	NCC[S] + [CH2]C(=O)O	2.945
ethyl	CCCSCCN	[CH2]CC + NCC[S]	3.159
bromo	NCCSCBr	NCC[S] + [CH2]Br	3.161
acetoxy	CC(=O)OCSCCN	[CH2]OC(C)=O + NCC[S]	3.166
isopropyl	CC(C)CSCCN	[CH2]C(C)C + NCC[S]	3.195
tert-butyl	CC(C)(C)CSCCN	[CH2]C(C)(C)C + NCC[S]	3.202

substituent	molecule	product	bond dissociation enthalpy (eV)
methylthio	CSC#CCc1ccncc1	CSC#C[CH]c1ccncc1 + [H]	3.340
amino	NC#CCc1ccncc1	NC#C[CH]c1ccncc1 + [H]	3.348
4-methoxyphenyl	COc1ccc(C#CCc2ccncc2)cc1	COc1ccc(C#C[CH]c2ccncc2)cc1 + [H]	3.354
acetamido	CC(=O)NC#CCc1ccncc1	CC(=O)NC#C[CH]c1ccncc1 + [H]	3.375
H	C#CCc1ccncc1	C#C[CH]c1ccncc1 + [H]	3.452
acetoxy	CC(=O)OC#CCc1ccncc1	CC(=O)OC#C[CH]c1ccncc1 + [H]	3.470

**Deprotonation enthalpy**

substituent	molecule	product	deprotonation enthalpy (eV)
nitro	CC(Cl)CC[N+](=O)[O-]	CC(Cl)C[CH-][N+](=O)[O-]	15.109
formyl	CC(Cl)CCC=O	CC(Cl)C[CH-]C=O	15.416
acetyl	CC(=O)CCC(C)Cl	CC(=O)[CH-]CC(C)Cl	15.568
methylsulfonyl	CC(Cl)CCS(C)(=O)=O	CC(Cl)C[CH-]S(C)(=O)=O	15.619
carboxy	CC(Cl)CCC(=O)O	CC(Cl)C[CH-]C(=O)O	15.621
methoxycarbonyl	COC(=O)CCC(C)Cl	COC(=O)[CH-]CC(C)Cl	15.746
cyano	CC(Cl)CCC#N	CC(Cl)C[CH-]C#N	15.830
carbamoyl	CC(Cl)CCC(N)=O	CC(Cl)C[CH-]C(N)=O	15.881